Geometry and vibrations, calculated (isolated molecules, Å, at the energy minimum)

**COC/C=C\C=N/CCl, C6H10ClNO**

19
COC/C=C\C=N/CCl C6H10ClNO
C 0.3824 2.3875 2.8592
O 0.9912 1.3944 2.0657
C 0.2358 1.1287 0.9065
C 0.9731 0.0941 0.1191
C 0.4516 -0.7822 -0.7524
C -0.9743 -0.8628 -1.0527
N -1.5586 -1.5885 -1.9319
C -0.7386 -2.4099 -2.7882
Cl -0.1355 -3.8690 -1.9334
H 1.0154 2.5390 3.7278
H -0.6133 2.0751 3.1877
H 0.2913 3.3290 2.3091
H -0.7711 0.7966 1.1800
H 0.1280 2.0470 0.3124
H 2.0435 0.0981 0.2840
H 1.1195 -1.4708 -1.2494
H -1.6356 -0.2349 -0.4624
H -1.3414 -2.7817 -3.6072
H 0.1367 -1.8895 -3.1738

Frequencies (harmonic, cm-1): 17, 28, 69, 99, 132, 195, 232, 250, 293, 348, 454, 519, 552, 672, 715, 772, 954, 981, 990, 1004, 1005, 1029, 1047, 1154, 1174, 1188, 1225, 1234, 1262, 1277, 1322, 1371, 1417, 1455, 1481, 1501, 1506, 1520, 1521, 1652, 1696, 2967, 2997, 3021, 3054, 3072, 3132, 3148, 3166, 3174, 3204
Zero-point energy: 97.6 kcal/mol
Entropy at 298.15 K (vibrations below 60 cm^-1 counted as 60): 431.5 J/(mol K)
Rotational constants (GHz): 4.192, 0.429, 0.408

**COC/C=C\C=N\CCl, C6H10ClNO**

19
COC/C=C\C=N\CCl C6H10ClNO
C -0.5665 2.6987 -0.7869
O -0.5145 1.3346 -0.4296
C -1.8047 0.8050 -0.2678
C -1.8120 -0.6358 0.1145
C -0.8049 -1.4871 0.3545
C 0.6256 -1.2139 0.3068
N 1.4438 -2.1640 0.5630
C 2.8335 -1.8116 0.4866
Cl 3.5679 -1.9049 2.1147
H -1.0603 3.2888 -0.0100
H 0.4565 3.0422 -0.9028
H -1.1034 2.8364 -1.7296
H -2.3503 1.3708 0.5008
H -2.3762 0.9197 -1.1999
H -2.8185 -1.0293 0.2067
H -1.0498 -2.5072 0.6213
H 0.9581 -0.2086 0.0566
H 3.3630 -2.5360 -0.1238
H 3.0127 -0.7976 0.1249

Frequencies (harmonic, cm-1): 30, 54, 84, 109, 132, 179, 210, 229, 307, 377, 443, 452, 531, 726, 737, 773, 924, 982, 1004, 1022, 1034, 1039, 1075, 1138, 1176, 1188, 1223, 1241, 1280, 1283, 1323, 1361, 1430, 1450, 1482, 1501, 1503, 1504, 1521, 1657, 1713, 2960, 2982, 3003, 3040, 3062, 3120, 3141, 3148, 3151, 3183
Zero-point energy: 97.5 kcal/mol
Entropy at 298.15 K (vibrations below 60 cm^-1 counted as 60): 431.9 J/(mol K)
Rotational constants (GHz): 2.479, 0.511, 0.446